**Bonds broken and formed (calculated, isolated molecules, 298.15 K, bond dissociation enthalpies in kJ/mol, ±2 kJ/mol)**

O=[N+]([O-])c1ccc2ccc(S)cc2n1 + [H][H] -> O=[N+]([O-])c1ccc2ccccc2n1 + S; broken C-S in O=[N+]([O-])c1ccc2ccc(S)cc2n1 369.8, H-H in [H][H] 435.4; formed C-H in O=[N+]([O-])c1ccc2ccccc2n1 473.5, S-H in S 380.5; ΔH 805.2 - 854.0 = -48.8 kJ/mol